Computed conformers (gas phase, atoms numbered as in the SMILES, hydrogens last, machine-learned potential, ±0.4 kJ/mol):

COc1nccc(OC(F)(F)F)n1:

conformer: shape | ΔE (kJ/mol)
1: C1-O2-C3-N4 0°; C6-C7-O8-C9 -179°; C7-O8-C9-F10 -62° | 0.00
2: C1-O2-C3-N4 -180°; C6-C7-O8-C9 179°; C7-O8-C9-F10 -61° | 0.95
3: C1-O2-C3-N4 0°; C6-C7-O8-C9 -1°; C7-O8-C9-F10 61° | 6.88
4: C1-O2-C3-N4 -180°; C6-C7-O8-C9 0°; C7-O8-C9-F10 -61° | 6.95

O=C[C@@H](O)Cc1ccccc1Cc1cccc(C(F)(F)F)c1:

1: O1-C2-C3-O4 -3°; C2-C3-O4-H25 0°; C2-C3-C5-C6 62°; C3-C5-C6-C7 77°; C10-C11-C12-C13 107°; hydrogen bond O4-H···O1 2.04 Å | 0.00
2: O1-C2-C3-O4 -1°; C2-C3-O4-H25 -1°; C2-C3-C5-C6 67°; C3-C5-C6-C7 -87°; C10-C11-C12-C13 110°; hydrogen bond O4-H···O1 2.04 Å | 0.21
3: O1-C2-C3-O4 -1°; C2-C3-O4-H25 -1°; C2-C3-C5-C6 173°; C3-C5-C6-C7 89°; C10-C11-C12-C13 107°; hydrogen bond O4-H···O1 2.05 Å | 2.66
4: O1-C2-C3-O4 -2°; C2-C3-O4-H25 -1°; C2-C3-C5-C6 59°; C3-C5-C6-C7 77°; C10-C11-C12-C13 -7°; hydrogen bond O4-H···O1 2.04 Å | 4.85
5: O1-C2-C3-O4 1°; C2-C3-O4-H25 -4°; C2-C3-C5-C6 67°; C3-C5-C6-C7 -99°; C10-C11-C12-C13 34°; hydrogen bond O4-H···O1 2.03 Å | 5.72

Cc1nnn(CNB(O)O)n1:

1: N4-N5-C6-N7 -104°; N5-C6-N7-B8 -77°; C6-N7-B8-O9 10°; N7-B8-O9-H18 22°; N7-B8-O10-H19 -175°; hydrogen bond O9-H···N11 2.06 Å | 0.00
2: N4-N5-C6-N7 -109°; N5-C6-N7-B8 103°; C6-N7-B8-O9 -175°; N7-B8-O9-H18 3°; N7-B8-O10-H19 -179° | 11.10
3: N4-N5-C6-N7 106°; N5-C6-N7-B8 -101°; C6-N7-B8-O9 175°; N7-B8-O9-H18 177°; N7-B8-O10-H19 178° | 15.95
4: N4-N5-C6-N7 99°; N5-C6-N7-B8 102°; C6-N7-B8-O9 -174°; N7-B8-O9-H18 -177°; N7-B8-O10-H19 -178° | 16.45

O=C(S)C(=O)Cc1ccccc1:

1: O1-C2-S3-H13 178°; O1-C2-C4-O5 -172°; C2-C4-C6-C7 81°; C4-C6-C7-C8 79° | 0.00
2: O1-C2-S3-H13 178°; O1-C2-C4-O5 -174°; C2-C4-C6-C7 82°; C4-C6-C7-C8 -96° | 0.07
3: O1-C2-S3-H13 2°; O1-C2-C4-O5 173°; C2-C4-C6-C7 -78°; C4-C6-C7-C8 105° | 2.90
4: O1-C2-S3-H13 180°; O1-C2-C4-O5 -180°; C2-C4-C6-C7 180°; C4-C6-C7-C8 -91° | 4.25

CC(=O)Nc1ccnc(C)n1:

1: C1-C2-N4-C5 -178°; C2-N4-C5-C6 0° | 0.00
2: C1-C2-N4-C5 -1°; C2-N4-C5-C6 -179° | 14.21
3: C1-C2-N4-C5 0°; C2-N4-C5-C6 0° | 18.10